# Enthalpies of isomers of C4H8N4O2S2, computed (gas phase, 298.15 K, from a machine-learned potential, ±0.5 kcal/mol)

isomer: enthalpy above the lowest of these (kcal/mol)
- N[C@](S)(CO)COc1nnns1: 41.9
- CN(CS(N)(=O)=O)c1nncs1: 25.3
- CNc1nc(S(N)(=O)=O)c(N)s1: 7.2
- NCc1nc(CS(N)(=O)=O)ns1: 0.0